Computed electron affinities of radicals (isolated molecules, 298.15 K, machine-learned potential, ±2 kJ/mol)

radical: anion | electron affinity (kJ/mol)
[CH2]C(=O)COC(=O)NCC(N)=O: [CH2-]C(=O)COC(=O)NCC(N)=O | 271
CC(=O)[CH]OC(=O)NCC(N)=O: CC(=O)[CH-]OC(=O)NCC(N)=O | 243
CC(=O)COC(=O)[N]CC(N)=O: CC(=O)COC(=O)[N-]CC(N)=O | 340
CC(=O)COC(=O)N[CH]C(N)=O: CC(=O)COC(=O)N[CH-]C(N)=O | 168
CC(=O)COC(=O)NCC([NH])=O: CC(=O)COC(=O)NCC([NH-])=O | 344